Bond strengths, calculated (gas phase, 298.15 K, from a machine-learned potential, ±0.6 kcal/mol)

**CSc1cccc(S(=O)(=O)NCO)c1**

| bond | radicals formed | bond dissociation enthalpy (kcal/mol) |
| --- | --- | --- |
| C-S | methyl radical, [CH3] + O=S(=O)(NCO)c1cccc([S])c1 | 69.2 |
| C-S | C[S] + O=S(=O)(NCO)c1c[c]ccc1 | 87.2 |
| C-S | CSc1c[c]ccc1 + O=[S](=O)NCO | 87.1 |
| N-S | CSc1cccc([S](=O)=O)c1 + [NH]CO | 75.6 |
| C-N | CSc1cccc(S([NH])(=O)=O)c1 + [CH2]O | 92.1 |
| C-O | [CH2]NS(=O)(=O)c1cccc(SC)c1 + hydroxyl radical, [OH] | 95.0 |
| C-H | [CH2]Sc1cccc(S(=O)(=O)NCO)c1 + hydrogen atom, [H] | 94.5 |
| C-H | CSc1[c]ccc(S(=O)(=O)NCO)c1 + hydrogen atom, [H] | 113.1 |
| C-H | CSc1c[c]cc(S(=O)(=O)NCO)c1 + hydrogen atom, [H] | 113.2 |
| C-H | CSc1cc[c]c(S(=O)(=O)NCO)c1 + hydrogen atom, [H] | 115.3 |
| N-H | CSc1cccc(S(=O)(=O)[N]CO)c1 + hydrogen atom, [H] | 105.6 |
| C-H | CSc1cccc(S(=O)(=O)N[CH]O)c1 + hydrogen atom, [H] | 95.5 |
| O-H | CSc1cccc(S(=O)(=O)NC[O])c1 + hydrogen atom, [H] | 107.6 |
| C-H | CSc1[c]c(S(=O)(=O)NCO)ccc1 + hydrogen atom, [H] | 113.9 |

**O=C(NCBr)OCC(F)(F)F**

| bond | radicals formed | bond dissociation enthalpy (kcal/mol) |
| --- | --- | --- |
| C-N | O=[C]OCC(F)(F)F + [NH]CBr | 103.3 |
| C-N | [NH]C(=O)OCC(F)(F)F + [CH2]Br | 97.4 |
| C-Br | [CH2]NC(=O)OCC(F)(F)F + bromine atom, [Br] | 65.0 |
| C-O | O=[C]NCBr + [O]CC(F)(F)F | 100.9 |
| C-O | [O]C(=O)NCBr + [CH2]C(F)(F)F | 89.3 |
| C-C | [CH2]OC(=O)NCBr + F[C](F)F | 96.4 |
| C-F | O=C(NCBr)OC[C](F)F + fluorine atom, [F] | 127.6 |
| N-H | O=C([N]CBr)OCC(F)(F)F + hydrogen atom, [H] | 110.7 |
| C-H | O=C(N[CH]Br)OCC(F)(F)F + hydrogen atom, [H] | 96.9 |
| C-H | O=C(NCBr)O[CH]C(F)(F)F + hydrogen atom, [H] | 100.1 |

**CC1CC(S)CCC1=O**

| bond | radicals formed | bond dissociation enthalpy (kcal/mol) |
| --- | --- | --- |
| C-C | methyl radical, [CH3] + O=C1[CH]CC(S)CC1 | 81.9 |
| C-S | CC1C[CH]CCC1=O + sulfanyl radical, [SH] | 74.5 |
| C-H | [CH2]C1CC(S)CCC1=O + hydrogen atom, [H] | 102.1 |
| C-H | C[C]1CC(S)CCC1=O + hydrogen atom, [H] | 88.1 |
| C-H | CC1[CH]C(S)CCC1=O + hydrogen atom, [H] | 98.2 |
| C-H | CC1C[C](S)CCC1=O + hydrogen atom, [H] | 93.3 |
| S-H | CC1CC([S])CCC1=O + hydrogen atom, [H] | 87.6 |
| C-H | CC1CC(S)[CH]CC1=O + hydrogen atom, [H] | 97.9 |
| C-H | CC1CC(S)C[CH]C1=O + hydrogen atom, [H] | 92.1 |

**OCc1cocc1Cl**

| bond | radicals formed | bond dissociation enthalpy (kcal/mol) |
| --- | --- | --- |
| C-O | hydroxyl radical, [OH] + [CH2]c1cocc1Cl | 82.2 |
| C-C | [CH2]O + Clc1[c]coc1 | 108.2 |
| C-Cl | OCc1[c]coc1 + chlorine atom, [Cl] | 101.5 |
| O-H | [O]Cc1cocc1Cl + hydrogen atom, [H] | 105.7 |
| C-H | O[CH]c1cocc1Cl + hydrogen atom, [H] | 85.2 |
| C-H | OCc1[c]occ1Cl + hydrogen atom, [H] | 120.2 |
| C-H | OCc1co[c]c1Cl + hydrogen atom, [H] | 121.5 |

**NCc1nc2ccc(C(N)=O)cc2[nH]1**

| bond | radicals formed | bond dissociation enthalpy (kcal/mol) |
| --- | --- | --- |
| C-N | amino radical, [NH2] + [CH2]c1nc2ccc(C(N)=O)cc2[nH]1 | 76.0 |
| C-C | [CH2]N + NC(=O)c1ccc2n[c][nH]c2c1 | 103.9 |
| C-C | NCc1nc2cc[c]cc2[nH]1 + N[C]=O | 102.1 |
| C-N | NCc1nc2ccc([C]=O)cc2[nH]1 + amino radical, [NH2] | 97.5 |
| N-H | [NH]Cc1nc2ccc(C(N)=O)cc2[nH]1 + hydrogen atom, [H] | 100.1 |
| C-H | N[CH]c1nc2ccc(C(N)=O)cc2[nH]1 + hydrogen atom, [H] | 84.5 |
| C-H | NCc1nc2[c]cc(C(N)=O)cc2[nH]1 + hydrogen atom, [H] | 114.6 |
| C-H | NCc1nc2c[c]c(C(N)=O)cc2[nH]1 + hydrogen atom, [H] | 110.9 |
| N-H | [NH]C(=O)c1ccc2nc(CN)[nH]c2c1 + hydrogen atom, [H] | 110.1 |
| C-H | NCc1nc2ccc(C(N)=O)[c]c2[nH]1 + hydrogen atom, [H] | 112.5 |
| N-H | NCC1=Nc2ccc(C(N)=O)cc2[N]1 + hydrogen atom, [H] | 101.3 |

**C=C(C)c1cc(-c2ccc(C#N)cc2)[nH]n1**

| bond | radicals formed | bond dissociation enthalpy (kcal/mol) |
| --- | --- | --- |
| C-C | C=[C]c1cc(-c2ccc(C#N)cc2)[nH]n1 + methyl radical, [CH3] | 99.1 |
| C-C | C=[C]C + N#Cc1ccc(-c2c[c]n[nH]2)cc1 | 120.5 |
| C-C | C=C(C)c1c[c][nH]n1 + N#Cc1cc[c]cc1 | 125.6 |
| C-C | C=C(C)c1cc(-c2cc[c]cc2)[nH]n1 + [C]#N | 133.6 |
| C-H | [CH]=C(C)c1cc(-c2ccc(C#N)cc2)[nH]n1 + hydrogen atom, [H] | 112.1 |
| C-H | [CH2]C(=C)c1cc(-c2ccc(C#N)cc2)[nH]n1 + hydrogen atom, [H] | 89.5 |
| C-H | C=C(C)c1[c]c(-c2ccc(C#N)cc2)[nH]n1 + hydrogen atom, [H] | 119.9 |
| C-H | C=C(C)c1cc(-c2[c]cc(C#N)cc2)[nH]n1 + hydrogen atom, [H] | 112.4 |
| C-H | C=C(C)c1cc(-c2c[c]c(C#N)cc2)[nH]n1 + hydrogen atom, [H] | 114.6 |
| N-H | C=C(C)C1=N[N]C(c2ccc(C#N)cc2)=C1 + hydrogen atom, [H] | 95.7 |